**Conformers of Fc1ccc(/C=C/CS)cc1 (calculated, isolated molecules, atoms numbered as in the SMILES, hydrogens last, machine-learned potential, ±0.1 kcal/mol)**

| conformer | shape | relative energy (kcal/mol) |
| --- | --- | --- |
| 1 | C4-C5-C6-C7 -168°; C6-C7-C8-S9 117°; C7-C8-S9-H18 -57° | 0.00 |
| 2 | C4-C5-C6-C7 164°; C6-C7-C8-S9 -116°; C7-C8-S9-H18 -73° | 1.18 |
| 3 | C4-C5-C6-C7 -176°; C6-C7-C8-S9 -114°; C7-C8-S9-H18 -68° | 1.20 |
| 4 | C4-C5-C6-C7 168°; C6-C7-C8-S9 -112°; C7-C8-S9-H18 -161° | 1.22 |
| 5 | C4-C5-C6-C7 174°; C6-C7-C8-S9 112°; C7-C8-S9-H18 161° | 1.23 |